**Calculated enthalpies of isomers (isolated molecules, 298.15 K, ±0.9 kJ/mol)**

**C7H9F3O3**

isomer	ΔH relative to the lowest isomer listed (kJ/mol)
O=C1OC[C@H](CCO)[C@H]1C(F)(F)F	0.0
O=C1OC[C@H](CCO)[C@@H]1C(F)(F)F	9.0

**C8H15NO2**

isomer	ΔH relative to the lowest isomer listed (kJ/mol)
CC(C)(C)C/C=C/C[N+](=O)[O-]	0.0
CC(C)(C)C/C=C\C[N+](=O)[O-]	4.5

**C7H10O**

isomer	ΔH relative to the lowest isomer listed (kJ/mol)
C#C[C@H]1O[C@H]1C(C)C	0.0
C#C[C@H]1O[C@@H]1C(C)C	1.0

**C7H8F3NO2**

isomer	ΔH relative to the lowest isomer listed (kJ/mol)
C=C(/C=C\NC(C)=O)OC(F)(F)F	0.0
C=C(/C=C/NC(C)=O)OC(F)(F)F	4.4

**C6H11NO3S**

isomer	ΔH relative to the lowest isomer listed (kJ/mol)
C/N=C(\C[S@](C)=O)C(=O)OC	0.1
C/N=C(/C[S@](C)=O)C(=O)OC	0.0

**C10H14**

isomer	ΔH relative to the lowest isomer listed (kJ/mol)
C#CC[C@H]1CC[C@@H]1CC=C	0.0
C#CC[C@H]1CC[C@H]1CC=C	6.3

**C11H20BrNO3S2**

isomer	ΔH relative to the lowest isomer listed (kJ/mol)
CCOCS(=O)(=O)[C@]12CCCC[C@H]1N[C@]2(Br)SC	3.9
CCOCS(=O)(=O)[C@]12CCCC[C@H]1N[C@@]2(Br)SC	0.0
CCOCS(=O)(=O)[C@]12CCCC[C@@H]1N[C@]2(Br)SC	48.3
CCOCS(=O)(=O)[C@]12CCCC[C@@H]1N[C@@]2(Br)SC	71.1

**C13H23N6PS3**

isomer	ΔH relative to the lowest isomer listed (kJ/mol)
C=CCN(C)[C@]12N[C@H](NP(C)C)[C@@H](C)[C@@]1(Sc1nnsn1)[C@H]2S	0.0
C=CCN(C)[C@]12N[C@H](NP(C)C)[C@@H](C)[C@@]1(Sc1nnsn1)[C@@H]2S	7.8